# Isomers (computed, isolated molecules, 298.15 K)

## C5H10O4S2 (±0.02 eV)

isomer: relative enthalpy (eV)
- C[S@@](=O)CC(=O)OC[S@](C)=O: 0.908
- CS(=O)(=O)/C=C\CS(C)(=O)=O: 0.700
- C[S@@](=O)C[C@H](C(=O)O)[S@](C)=O: 0.263
- CS[C@H](O)C(=O)CS(C)(=O)=O: 0.000

## C5H10BNO3 (±0.009 eV)

- COC/C=C\C=N\B(O)O: 0.085
- COC/C=C/C=N\B(O)O: 0.030
- COC/C=C/C=N/B(O)O: 0.000

## C6H10O3S (±0.009 eV)

- C[S@](=O)/C=C(/O)C[C@H]1CO1: 0.240
- C[S@](=O)/C=C(/O)C[C@@H]1CO1: 0.219
- C[S@](=O)/C=C(\O)C[C@@H]1CO1: 0.017
- C[S@](=O)/C=C(\O)C[C@H]1CO1: 0.000

## C10H10ClFOS (±0.03 eV)

- Fc1ccc(CC(=S)OCCCl)cc1: 0.598
- O=C(CCF)SCc1ccc(Cl)cc1: 0.063
- O=C(CCCl)SCc1ccc(F)cc1: 0.000

## C13H19N3O2 (±0.012 eV)

- O=C(c1cnoc1)N1CCCC[C@H]2CCCN[C@@H]21: 0.027
- O=C(c1cnoc1)N1CCCC[C@H]2CCCN[C@H]21: 0.000

## C18H32N2OS2 (±0.014 eV)

- CS[C@H]1S[C@@H](N(C)C)CC[C@H]1NC(=O)[C@H]1CC[C@H]2CCC[C@H]2C1: 0.153
- CS[C@H]1S[C@H](N(C)C)CC[C@H]1NC(=O)[C@@H]1CC[C@@H]2CCC[C@@H]2C1: 0.152
- CS[C@H]1S[C@H](N(C)C)CC[C@@H]1NC(=O)[C@H]1CC[C@@H]2CCC[C@H]2C1: 0.117
- CS[C@H]1S[C@H](N(C)C)CC[C@H]1NC(=O)[C@H]1CC[C@H]2CCC[C@@H]2C1: 0.000